Enthalpies of homolysis of FC(Br)CC1CCC1, calculated (gas phase, 298.15 K, ±0.5 kcal/mol)

bond  radicals formed                         enthalpy of homolysis (kcal/mol)
C-F   fluorine atom ([F]) + Br[CH]CC1CCC1     111.8
C-Br  F[CH]CC1CCC1 + bromine atom ([Br])      71.0
C-C   F[CH]Br + [CH2]C1CCC1                   92.4
C-C   [CH2]C(F)Br + [CH]1CCC1                 90.2
C-H   F[C](Br)CC1CCC1 + hydrogen atom ([H])   98.4
C-H   FC(Br)[CH]C1CCC1 + hydrogen atom ([H])  97.0
C-H   FC(Br)C[C]1CCC1 + hydrogen atom ([H])   98.6
C-H   FC(Br)CC1[CH]CC1 + hydrogen atom ([H])  100.7
C-H   FC(Br)CC1C[CH]C1 + hydrogen atom ([H])  100.3